Distorted molecules: calculated positions (Å), displacements from the relaxed shape (Å), forces (eV/Å, ±0.009) and work on the way back, half of force times distance (eV); atoms in the order of the SMILES, hydrogens last

**CP(C)CCS**

{"atoms": ["C", "P", "C", "C", "C", "S", "H", "H", "H", "H", "H", "H", "H", "H", "H", "H", "H"],
 "positions": [[-1.937, 0.875, -0.867], [-0.209, 0.704, -0.73], [-0.158, -1.097, -1.453], [0.1, 0.226, 1.09], [1.624, -0.088, 1.348], [2.856, 1.027, 1.276], [-2.208, 1.837, -0.271], [-2.703, 0.074, -0.267], [-2.545, 0.901, -1.81], [-0.866, -1.751, -0.966], [0.979, -1.481, -1.51], [-0.454, -1.324, -2.66], [-0.219, 0.987, 1.662], [-0.442, -0.61, 1.183], [1.946, -1.011, 0.791], [1.626, -0.539, 2.398], [2.579, 1.556, 0.0]],
 "displacements": [[0.015, 0.01, -0.184], [-0.064, 0.152, 0.023], [0.013, 0.062, -0.029], [-0.027, 0.06, 0.058], [0.055, 0.124, -0.003], [0.116, -0.14, 0.054], [-0.069, 0.032, -0.106], [-0.222, 0.011, -0.101], [-0.198, -0.054, -0.116], [-0.024, 0.055, -0.11], [0.147, 0.102, -0.104], [0.045, -0.193, -0.198], [-0.068, -0.062, 0.052], [0.099, 0.042, -0.141], [0.038, 0.025, 0.068], [-0.028, 0.002, 0.013], [0.139, 0.056, 0.039]],
 "forces": [[-5.895, 0.227, 2.981], [2.002, -2.129, -1.258], [2.294, -0.347, -3.467], [3.737, 0.662, -3.913], [-3.129, -4.824, 1.088], [1.963, 3.595, -1.395], [0.283, -1.259, -1.169], [2.409, 1.524, -1.145], [1.523, 0.287, 0.319], [0.209, -0.331, 0.693], [-2.602, 0.546, 0.729], [0.593, 1.51, 3.066], [-1.146, 2.643, 2.189], [-1.992, -3.186, 0.941], [-0.752, 0.8, 0.009], [0.18, 0.895, -0.979], [0.323, -0.613, 1.311]],
 "work": [[0.317], [0.24], [-0.054], [0.144], [0.387], [0.175], [-0.032], [0.201], [0.177], [0.05], [0.201], [0.436], [-0.014], [0.232], [0.004], [0.008], [-0.031]]}

Sum of the work: 2.442 eV. Energy above the relaxed shape: 2.560 eV

**Nc1ccc([C@H](O)[C@@H](O)CO)cc1**

{"atoms": ["N", "C", "C", "C", "C", "C", "O", "C", "O", "C", "O", "C", "C", "H", "H", "H", "H", "H", "H", "H", "H", "H", "H", "H", "H", "H"],
 "positions": [[-2.577, 0.747, -3.3], [-1.88, 0.429, -2.285], [-0.831, -0.603, -2.377], [-0.129, -0.817, -1.172], [-0.517, -0.399, 0.119], [0.329, -1.074, 1.273], [-0.443, -1.408, 2.269], [1.32, 0.077, 1.68], [1.988, -0.489, 2.895], [2.441, 0.53, 0.788], [3.286, 1.398, 1.278], [-1.412, 0.363, 0.215], [-2.039, 0.827, -0.88], [-2.015, 0.673, -4.072], [-3.164, 1.895, -3.131], [-0.497, -0.849, -3.27], [0.663, -1.617, -1.326], [0.902, -1.796, 0.86], [-0.899, -2.042, 1.922], [0.552, 0.926, 1.991], [1.394, -0.775, 3.49], [3.048, -0.291, 0.304], [1.836, 0.883, -0.061], [3.404, 0.997, 2.048], [-1.666, 0.787, 1.267], [-3.003, 1.635, -0.618]],
 "displacements": [[0.052, -0.114, -0.046], [-0.012, 0.004, -0.115], [0.026, -0.082, -0.035], [0.016, 0.178, 0.077], [-0.1, 0.141, 0.079], [-0.067, -0.063, 0.061], [-0.025, -0.038, -0.062], [0.0, 0.008, -0.072], [-0.058, -0.066, 0.026], [0.082, 0.012, 0.039], [0.052, -0.068, -0.045], [0.021, -0.037, 0.006], [0.113, -0.049, -0.003], [0.147, -0.119, 0.071], [-0.114, 0.129, -0.002], [0.137, 0.041, 0.065], [0.026, 0.111, 0.076], [-0.11, 0.069, -0.053], [0.136, 0.005, -0.126], [-0.158, -0.003, -0.06], [-0.011, 0.039, 0.021], [0.136, 0.066, -0.085], [-0.043, -0.114, 0.041], [-0.098, -0.106, -0.124], [0.002, 0.03, 0.064], [-0.062, 0.032, 0.11]],
 "forces": [[-6.406, 6.216, -0.98], [4.311, -3.103, 8.372], [-1.882, 4.12, 5.727], [0.601, -2.88, -2.446], [13.415, -12.025, -1.842], [1.274, 6.946, -4.105], [2.229, 4.221, 6.016], [-1.697, -1.312, 3.998], [3.313, 2.616, -4.063], [-3.292, -3.434, -4.798], [0.677, 4.737, -2.548], [-10.408, 10.011, 5.037], [-6.027, 4.034, -3.722], [0.846, 0.442, -2.901], [2.474, -4.688, -1.052], [1.571, -1.729, -3.93], [-0.675, 1.179, 0.691], [1.634, -2.832, -1.173], [-4.891, -6.055, -2.223], [2.022, -1.086, -0.444], [-3.409, -1.373, 2.942], [-1.001, -0.173, 0.745], [0.598, 0.685, -0.177], [1.964, -1.649, 5.927], [-0.061, -0.681, -1.909], [2.818, -2.183, -1.138]],
 "work": [[0.498], [0.513], [0.294], [0.346], [1.591], [0.387], [0.295], [0.149], [0.235], [0.249], [0.086], [0.279], [0.434], [0.067], [0.442], [0.056], [-0.083], [0.156], [0.208], [0.145], [-0.023], [0.105], [0.056], [0.376], [0.071], [0.185]]}

Sum of the work: 7.118 eV. Energy above the relaxed shape: 7.102 eV

**CC(=O)/C=N/CC#N**

{"atoms": ["C", "C", "O", "C", "N", "C", "C", "N", "H", "H", "H", "H", "H", "H"],
 "positions": [[-0.035, -0.118, -2.309], [0.891, -0.767, -1.365], [1.748, -1.577, -1.677], [0.761, -0.447, 0.132], [-0.131, 0.403, 0.465], [-0.136, 0.671, 1.859], [-1.529, 0.511, 2.406], [-2.61, 0.374, 2.786], [0.056, 0.964, -2.227], [0.146, -0.44, -3.343], [-1.041, -0.29, -2.052], [1.375, -1.026, 0.79], [0.472, 0.025, 2.516], [0.149, 1.674, 2.051]],
 "displacements": [[0.004, -0.017, 0.021], [0.025, 0.024, -0.009], [0.036, 0.024, -0.005], [0.043, 0.013, 0.033], [-0.014, -0.012, -0.014], [0.033, -0.009, -0.051], [0.013, -0.01, 0.007], [0.008, -0.011, -0.01], [-0.035, -0.013, 0.027], [-0.04, 0.004, -0.009], [0.037, 0.019, 0.024], [0.002, -0.005, 0.018], [-0.02, -0.007, 0.025], [0.021, -0.042, -0.023]],
 "forces": [[0.71, 0.707, -1.097], [0.812, -0.891, 1.196], [-0.309, 0.365, -0.048], [-1.16, 0.333, -2.269], [1.086, -0.513, -0.22], [-1.744, -0.828, 2.084], [0.749, 0.278, -0.589], [-0.147, -0.047, 0.144], [0.198, 0.058, -0.084], [0.078, 0.081, 0.487], [-1.252, -0.472, 0.433], [0.503, -0.165, 0.495], [0.174, 0.054, -0.568], [0.302, 1.041, 0.038]],
 "work": [[0.016], [0.006], [0.001], [0.06], [0.003], [0.078], [-0.001], [0.001], [0.005], [0.004], [0.022], [-0.005], [0.009], [0.019]]}

Sum of the work: 0.218 eV. Energy above the relaxed shape: 0.212 eV

**CN(C)CC=C=C[C@H]1CO1**

{"atoms": ["C", "N", "C", "C", "C", "C", "C", "C", "C", "O", "H", "H", "H", "H", "H", "H", "H", "H", "H", "H", "H", "H", "H"],
 "positions": [[-2.128, 0.245, 1.691], [-0.842, 0.725, 2.23], [-1.081, 2.016, 2.835], [0.182, 0.847, 1.207], [0.518, -0.561, 0.718], [0.536, -0.887, -0.551], [0.526, -1.207, -1.791], [1.691, -1.014, -2.7], [1.923, -1.889, -3.922], [1.417, -0.548, -4.042], [-1.971, -0.659, 1.231], [-2.53, 0.966, 0.883], [-2.901, 0.194, 2.464], [-0.138, 2.395, 3.291], [-1.416, 2.771, 2.115], [-1.818, 1.955, 3.679], [1.016, 1.287, 1.671], [-0.193, 1.448, 0.367], [0.853, -1.251, 1.472], [-0.368, -1.642, -2.28], [2.565, -0.568, -2.254], [2.909, -2.045, -4.259], [1.224, -2.661, -4.074]],
 "displacements": [[0.004, -0.014, 0.017], [0.038, -0.013, -0.001], [-0.003, -0.019, -0.019], [0.037, 0.014, 0.004], [-0.036, -0.036, 0.012], [-0.002, -0.014, 0.003], [-0.011, -0.001, 0.029], [-0.016, -0.002, 0.001], [0.005, -0.018, -0.054], [-0.004, -0.007, -0.017], [0.018, 0.058, 0.014], [0.0, 0.022, -0.024], [-0.031, 0.028, -0.005], [0.009, 0.021, -0.013], [-0.001, -0.025, -0.019], [0.011, 0.004, 0.041], [0.002, -0.033, 0.021], [-0.011, -0.005, 0.014], [-0.017, -0.01, 0.014], [-0.023, 0.005, -0.01], [-0.007, -0.021, -0.013], [-0.013, -0.01, -0.022], [0.025, -0.007, 0.001]],
 "forces": [[-0.16, 3.047, -0.198], [-1.253, 0.163, 0.488], [0.505, 0.495, 1.472], [-1.732, -1.728, -0.702], [0.435, 0.992, -0.375], [-0.105, 0.365, 2.01], [-0.303, -0.743, -2.774], [0.199, -0.752, -1.234], [-0.673, 1.872, 2.068], [0.032, -0.437, 0.376], [0.121, -2.245, -0.929], [0.498, -0.761, 0.927], [0.4, -0.12, -0.015], [-0.53, -0.233, -0.324], [-0.182, 0.04, -0.105], [0.53, -0.091, -0.914], [1.2, 0.642, 0.37], [0.294, 0.136, -0.059], [-0.019, -0.266, 0.172], [0.469, 0.297, 0.441], [0.121, 0.15, 0.069], [0.943, -0.07, -0.369], [-0.791, -0.754, -0.396]],
 "work": [[0.023], [0.025], [0.019], [0.046], [0.028], [-0.001], [0.038], [0.001], [0.074], [0.002], [0.071], [0.019], [0.008], [0.003], [-0.001], [0.016], [0.006], [0.002], [-0.003], [0.007], [0.002], [0.002], [0.007]]}

Sum of the work: 0.396 eV. Energy above the relaxed shape: 0.399 eV

**N#Cc1ccc(COC(=O)OCS)cc1**

{"atoms": ["N", "C", "C", "C", "C", "C", "C", "O", "C", "O", "O", "C", "S", "C", "C", "H", "H", "H", "H", "H", "H", "H", "H", "H"],
 "positions": [[-1.58, 3.492, -3.983], [-0.991, 2.835, -3.232], [-0.259, 2.025, -2.303], [0.433, 0.9, -2.757], [1.145, 0.127, -1.853], [1.171, 0.461, -0.5], [1.933, -0.4, 0.466], [1.231, -1.63, 0.737], [0.241, -1.516, 1.619], [-0.056, -0.519, 2.228], [-0.357, -2.701, 1.726], [-1.476, -2.712, 2.618], [-2.964, -1.975, 1.935], [0.473, 1.581, -0.054], [-0.238, 2.367, -0.95], [0.41, 0.645, -3.807], [1.684, -0.744, -2.2], [2.875, -0.728, 0.036], [2.113, 0.123, 1.401], [-1.753, -4.077, 2.832], [-1.206, -2.224, 3.548], [-2.595, -0.709, 2.158], [0.478, 1.826, 0.998], [-0.778, 3.238, -0.611]],
 "displacements": [[0.0, 0.0, 0.0], [0.0, 0.0, 0.0], [0.0, 0.0, 0.0], [0.0, 0.0, 0.0], [0.0, 0.0, 0.0], [0.0, 0.0, 0.0], [0.0, 0.0, 0.0], [0.0, 0.0, 0.0], [0.0, 0.0, 0.0], [0.0, 0.0, 0.0], [0.0, 0.0, 0.0], [0.0, 0.0, 0.0], [0.0, 0.0, 0.0], [0.0, 0.0, 0.0], [0.0, 0.0, 0.0], [0.0, 0.0, 0.0], [0.0, 0.0, 0.0], [0.0, 0.0, 0.0], [0.0, 0.0, 0.0], [-0.063, -0.315, 0.05], [0.0, 0.0, 0.0], [0.0, 0.0, 0.0], [0.0, 0.0, 0.0], [0.0, 0.0, 0.0]],
 "forces": [[0.029, -0.037, 0.038], [-0.042, 0.051, -0.052], [0.028, -0.026, 0.009], [-0.02, 0.011, -0.001], [0.016, -0.017, -0.035], [-0.02, 0.025, 0.045], [0.004, -0.002, -0.024], [-0.039, -0.013, 0.016], [0.019, 0.042, 0.046], [-0.01, 0.001, 0.003], [-0.216, -0.253, 0.09], [-0.77, -3.805, 0.403], [0.032, -0.254, 0.023], [0.017, -0.022, -0.036], [-0.001, -0.006, 0.009], [0.005, 0.0, 0.012], [-0.006, 0.001, 0.002], [0.002, 0.003, 0.006], [0.005, 0.003, 0.009], [0.935, 4.506, -0.687], [-0.013, -0.243, 0.086], [0.051, 0.014, 0.02], [-0.002, 0.01, 0.013], [-0.008, 0.01, 0.003]],
 "work": [[0.0], [0.0], [0.0], [0.0], [0.0], [0.0], [0.0], [0.0], [0.0], [0.0], [0.0], [0.0], [0.0], [0.0], [0.0], [0.0], [0.0], [0.0], [0.0], [0.756], [0.0], [0.0], [0.0], [0.0]]}

Sum of the work: 0.756 eV. Energy above the relaxed shape: 1.021 eV